Heats of reaction, computed (gas phase, 298.15 K, ±0.7 kcal/mol)

reaction: type, ΔH (kcal/mol), ΔG (kcal/mol)
C#CC1CCN(C(F)(F)F)C(=O)C1 + ClCl ⇌ C#CC1CC(=O)N(C(F)(F)F)CC1Cl + Cl: chlorination of a saturated carbon, -28.0, -27.3
C#CC1CCN(C)C(=O)C1 + ClCl ⇌ C#CC1CC(=O)N(C)CC1Cl + Cl: chlorination of a saturated carbon, -29.3, -28.6